## Bond dissociation enthalpies (computed, gas phase, 298.15 K, machine-learned potential, ±0.4 kcal/mol)

### FC(S)Cl

bond	radicals formed	bond dissociation enthalpy (kcal/mol)
C-F	[F] + S[CH]Cl	104.8
C-H	F[C](S)Cl + [H]	95.0
S-H	FC([S])Cl + [H]	88.4
C-Cl	F[CH]S + [Cl]	78.9
C-S	F[CH]Cl + [SH]	71.9

### FC([SiH3])Cl

bond	radicals formed	bond dissociation enthalpy (kcal/mol)
C-F	[F] + [SiH3][CH]Cl	102.6
Si-H	FC([SiH2])Cl + [H]	92.5
C-H	F[C]([SiH3])Cl + [H]	91.8
C-Si	F[CH]Cl + [SiH3]	80.3
C-Cl	F[CH][SiH3] + [Cl]	79.0

### N#CC(F)Cl

bond	radicals formed	bond dissociation enthalpy (kcal/mol)
C-C	[C]#N + F[CH]Cl	108.8
C-F	N#C[CH]Cl + [F]	97.5
C-H	N#C[C](F)Cl + [H]	91.5
C-Cl	N#C[CH]F + [Cl]	72.2

### NC(F)Cl

bond	radicals formed	bond dissociation enthalpy (kcal/mol)
C-F	N[CH]Cl + [F]	112.2
N-H	[NH]C(F)Cl + [H]	105.4
C-H	N[C](F)Cl + [H]	97.1
C-N	[NH2] + F[CH]Cl	94.3
C-Cl	N[CH]F + [Cl]	84.1

### O=CC(F)Cl

bond	radicals formed	bond dissociation enthalpy (kcal/mol)
C-F	O=C[CH]Cl + [F]	99.0
C-H	O=[C]C(F)Cl + [H]	91.7
C-H	O=C[C](F)Cl + [H]	88.8
C-C	[CH]=O + F[CH]Cl	79.0
C-Cl	O=C[CH]F + [Cl]	72.5

### O=[N+]([O-])C(F)Cl

bond	radicals formed	bond dissociation enthalpy (kcal/mol)
C-F	O=[N+]([O-])[CH]Cl + [F]	104.7
C-H	O=[N+]([O-])[C](F)Cl + [H]	98.8
C-Cl	O=[N+]([O-])[CH]F + [Cl]	78.3
C-N	O=[N+][O-] + F[CH]Cl	52.5

### OB(O)C(F)Cl

bond	radicals formed	bond dissociation enthalpy (kcal/mol)
B-O	[OH] + O[B]C(F)Cl	151.3
O-H	[O]B(O)C(F)Cl + [H]	117.8
C-F	OB(O)[CH]Cl + [F]	101.1
C-B	O[B]O + F[CH]Cl	101.0
C-H	OB(O)[C](F)Cl + [H]	89.5
C-Cl	OB(O)[CH]F + [Cl]	76.3

### C#CC(C)(N)C#N

bond	radicals formed	bond dissociation enthalpy (kcal/mol)
C-H	[C]#CC(C)(N)C#N + [H]	134.0
C-H	C#CC([CH2])(N)C#N + [H]	104.5
N-H	C#CC(C)([NH])C#N + [H]	103.8
C-C	[C]#C + C[C](N)C#N	102.9
C-C	C#C[C](C)N + [C]#N	96.3
C-N	C#C[C](C)C#N + [NH2]	67.3
C-C	C#C[C](N)C#N + [CH3]	65.6